# Isomers of C9H13NO2 (computed, gas phase, 298.15 K, ±2 kJ/mol)

isomer: relative enthalpy (kJ/mol)
C=C[C@H](C=O)C[C@H](C=C)C(N)=O: 91.5
C=CC(C=C)C[C@H](C=C)[N+](=O)[O-]: 428.7
CC#C[C@H]1COC(=O)[C@@H]1N(C)C: 192.9
CC(C)(C)[C@H]1COC(=O)[C@@H]1C#N: 0.0